Vibrations (computed, isolated molecules, harmonic)

**OC[C@H]([C@H]1CCCCO1)[C@@H]1CCCN1, C11H21NO2**

Harmonic vibrations (cm^-1): 36, 49, 95, 104, 124, 156, 167, 209, 248, 262, 290, 328, 346, 410, 453, 482, 528, 576, 578, 614, 677, 716, 792, 815, 850, 859, 869, 883, 912, 921, 924, 949, 972, 982, 1005, 1025, 1028, 1052, 1069, 1091, 1099, 1111, 1128, 1134, 1152, 1164, 1207, 1217, 1222, 1228, 1259, 1266, 1288, 1293, 1305, 1311, 1316, 1334, 1346, 1353, 1365, 1372, 1379, 1388, 1392, 1410, 1423, 1429, 1465, 1468, 1480, 1488, 1495, 1499, 1505, 1511, 1520, 1526, 2935, 2983, 2988, 2998, 3018, 3023, 3039, 3046, 3047, 3051, 3066, 3083, 3090, 3098, 3098, 3105, 3116, 3118, 3126, 3466, 3752
Zero-point energy: 200.9 kcal/mol
Entropy at 298.15 K (vibrations below 60 cm^-1 counted as 60): 482.0 J/(mol K)
Rotational constants (GHz): 1.063, 0.472, 0.377

**OC[C@H]([C@H]1CCCN1)[C@H]1CCCCO1, C11H21NO2**

Harmonic vibrations (cm^-1): 37, 47, 70, 88, 120, 167, 209, 245, 249, 284, 292, 329, 357, 374, 451, 475, 517, 558, 600, 622, 657, 697, 806, 830, 850, 860, 883, 913, 920, 930, 941, 952, 955, 995, 1008, 1042, 1063, 1068, 1079, 1089, 1111, 1120, 1133, 1141, 1164, 1180, 1204, 1215, 1238, 1241, 1250, 1258, 1266, 1295, 1308, 1316, 1324, 1340, 1350, 1354, 1371, 1380, 1385, 1392, 1402, 1404, 1415, 1430, 1446, 1478, 1484, 1486, 1493, 1498, 1509, 1510, 1525, 1531, 2936, 2967, 2972, 2975, 2981, 3020, 3026, 3031, 3038, 3067, 3075, 3080, 3089, 3092, 3103, 3105, 3110, 3126, 3130, 3512, 3658
Zero-point energy: 201.1 kcal/mol
Entropy at 298.15 K (vibrations below 60 cm^-1 counted as 60): 482.8 J/(mol K)
Rotational constants (GHz): 1.246, 0.403, 0.335

**OC[C@H]([C@@H]1CCCN1)[C@@H]1CCCCO1, C11H21NO2**

Harmonic vibrations (cm^-1): 42, 54, 64, 104, 129, 167, 221, 243, 282, 292, 313, 317, 343, 447, 459, 472, 512, 569, 592, 632, 709, 738, 782, 830, 859, 869, 881, 900, 911, 922, 937, 942, 955, 979, 986, 1022, 1058, 1069, 1082, 1089, 1092, 1112, 1131, 1139, 1160, 1184, 1192, 1206, 1223, 1242, 1246, 1258, 1272, 1296, 1299, 1318, 1329, 1333, 1351, 1359, 1369, 1377, 1388, 1389, 1397, 1410, 1416, 1426, 1436, 1478, 1486, 1492, 1496, 1497, 1507, 1509, 1528, 1535, 2970, 2976, 2982, 3000, 3021, 3023, 3029, 3036, 3052, 3058, 3067, 3081, 3085, 3088, 3095, 3099, 3103, 3108, 3123, 3539, 3590
Zero-point energy: 201.3 kcal/mol
Entropy at 298.15 K (vibrations below 60 cm^-1 counted as 60): 477.9 J/(mol K)
Rotational constants (GHz): 1.368, 0.411, 0.365

**OC[C@H](/C=N/O)[C@@H]1CCCCC[C@@H]1O, C10H19NO3**

Harmonic vibrations (cm^-1): 59, 74, 111, 134, 158, 163, 188, 218, 240, 247, 265, 292, 316, 336, 354, 372, 396, 455, 492, 524, 529, 626, 641, 687, 722, 770, 792, 847, 863, 879, 922, 947, 957, 967, 981, 993, 1019, 1028, 1050, 1073, 1101, 1116, 1127, 1149, 1177, 1193, 1218, 1238, 1250, 1274, 1285, 1295, 1298, 1316, 1321, 1360, 1369, 1372, 1385, 1394, 1399, 1403, 1409, 1424, 1436, 1444, 1448, 1482, 1494, 1496, 1507, 1510, 1518, 1695, 2986, 2998, 3016, 3021, 3023, 3028, 3036, 3042, 3051, 3059, 3068, 3075, 3084, 3097, 3101, 3143, 3746, 3775, 3844
Zero-point energy: 184.1 kcal/mol
Entropy at 298.15 K (vibrations below 60 cm^-1 counted as 60): 488.8 J/(mol K)
Rotational constants (GHz): 1.112, 0.431, 0.397